## Reaction enthalpies from bond strengths, computed (gas phase, 298.15 K, bond dissociation enthalpies in kJ/mol, machine-learned potential, ±2 kJ/mol)

CC(=O)OCN=CCc1ccccc1 + O (water) -> CC(=O)OO (peracetic acid) + CN=CCc1ccccc1; broken O-C in CC(=O)OCN=CCc1ccccc1 330, O-H in O (water) 496; formed O-O in CC(=O)OO (peracetic acid) 192, C-H in CN=CCc1ccccc1 373; ΔH 826 - 565 = 261 kJ/mol

CC(C)(C)CC=NCBr + CCl (chloromethane) -> C (methane) + CC(C)(C)CC=NC(Cl)Br; broken H-C in CC(C)(C)CC=NCBr 364, C-Cl in CCl (chloromethane) 350; formed H-C in C (methane) 438, C-Cl in CC(C)(C)CC=NC(Cl)Br 293; ΔH 714 - 731 = -17 kJ/mol